Calculated reaction thermochemistry (gas phase, 298.15 K, machine-learned potential, ±0.04 eV):

reaction: type | heat of reaction (eV)
- NCNS(=O)(=O)c1cccc(C(N)=O)c1 + chlorine, ClCl ⇌ NC(=O)c1cccc(S(=O)(=O)NC(N)Cl)c1 + hydrogen chloride, Cl: chlorination of a saturated carbon | -1.425
- NCNS(=O)(=O)c1cccc(C(N)=O)c1 + nitric acid, O[N+](=O)[O-] ⇌ NCNS(=O)(=O)c1ccc([N+](=O)[O-])c(C(N)=O)c1 + water, O: nitration of the aromatic ring with nitric acid | -0.981
- NCNS(=O)(=O)c1cccc(C=O)c1 + chlorine, ClCl ⇌ NCNS(=O)(=O)c1cccc(C=O)c1Cl + hydrogen chloride, Cl: chlorination of the aromatic ring | -1.066
- NCNS(=O)(=O)c1cccc(C=O)c1 + chlorine, ClCl ⇌ NCNS(=O)(=O)c1cc(C=O)ccc1Cl + hydrogen chloride, Cl: chlorination of the aromatic ring | -1.128
- NCNS(=O)(=O)c1cccc(CN)c1 + chlorine, ClCl ⇌ NCNS(=O)(=O)c1cccc(C(N)Cl)c1 + hydrogen chloride, Cl: chlorination of a saturated carbon | -1.458
- NCNS(=O)(=O)c1cccc(CN)c1 + chlorine, ClCl ⇌ NCNS(=O)(=O)c1cc(CN)ccc1Cl + hydrogen chloride, Cl: chlorination of the aromatic ring | -1.182
- NCNS(=O)(=O)c1cccc(CO)c1 + chlorine, ClCl ⇌ NCNS(=O)(=O)c1cc(Cl)cc(CO)c1 + hydrogen chloride, Cl: chlorination of the aromatic ring | -1.234
- NCNS(=O)(=O)c1cccc(CO)c1 + nitric acid, O[N+](=O)[O-] ⇌ NCNS(=O)(=O)c1ccc([N+](=O)[O-])c(CO)c1 + water, O: nitration of the aromatic ring with nitric acid | -1.183
- NCNS(=O)(=O)c1cccc(Cl)c1 + nitric acid, O[N+](=O)[O-] ⇌ NCNS(=O)(=O)c1cccc(Cl)c1[N+](=O)[O-] + water, O: nitration of the aromatic ring with nitric acid | -0.912
- NCNS(=O)(=O)c1cccc(Cl)c1 + nitric acid, O[N+](=O)[O-] ⇌ NCNS(=O)(=O)c1cc(Cl)cc([N+](=O)[O-])c1 + water, O: nitration of the aromatic ring with nitric acid | -1.170
- NCNS(=O)(=O)c1cccc(S)c1 + nitric acid, O[N+](=O)[O-] ⇌ NCNS(=O)(=O)c1cc(S)ccc1[N+](=O)[O-] + water, O: nitration of the aromatic ring with nitric acid | -1.079
- NCNS(=O)(=O)c1cccc(S)c1 + chlorine, ClCl ⇌ NCNS(=O)(=O)c1cc(S)ccc1Cl + hydrogen chloride, Cl: chlorination of the aromatic ring | -1.157
- NCNS(=O)(=O)c1cccc([N+](=O)[O-])c1 + chlorine, ClCl ⇌ NC(Cl)NS(=O)(=O)c1cccc([N+](=O)[O-])c1 + hydrogen chloride, Cl: chlorination of a saturated carbon | -1.410
- NCNS(=O)(=O)c1cccc([N+](=O)[O-])c1 + 3 hydrogen, [H][H] ⇌ NCNS(=O)(=O)c1cccc(N)c1 + 2 water, O: reduction of the nitro group with hydrogen | -4.904
- NCc1cccc(S(=O)(=O)NCBr)c1 + methane, C ⇌ methylamine, CN + Cc1cccc(S(=O)(=O)NCBr)c1: exchange of groups with methane | 0.189
- NCc1cccc(S(=O)(=O)NCBr)c1 + ammonia, N ⇌ NCNS(=O)(=O)c1cccc(CN)c1 + hydrogen bromide, Br: exchange of bromine for amino | 0.158